Computed electron affinities of radicals (gas phase, 298.15 K, ±0.6 kcal/mol)

radical: anion, electron affinity (kcal/mol)
CC(C)C1C[C](C#N)CCC1Cl: CC(C)C1C[C-](C#N)CCC1Cl, 35.1
[O]C(=O)Cc1cccnc1C(F)F: O=C([O-])Cc1cccnc1C(F)F, 89.6
O=C(O)[CH]c1cccnc1C(F)F: O=C(O)[CH-]c1cccnc1C(F)F, 55.7